Calculated bonds broken and formed (isolated molecules, 298.15 K, bond dissociation enthalpies in kJ/mol, from a machine-learned potential, ±2 kJ/mol)

C=CC1CC(=O)N(O)C1 + chloromethane, CCl -> methane, C + C=CC1(Cl)CC(=O)N(O)C1: ΔH -17 kJ/mol
  broken: H-C in C=CC1CC(=O)N(O)C1 350, C-Cl in chloromethane, CCl 350
  formed: H-C in methane, C 438, C-Cl in C=CC1(Cl)CC(=O)N(O)C1 279

C=CN1CC(O)CC1=O + hydrogen peroxide, OO -> C=C(O)N1CC(O)CC1=O + water, O: ΔH -296 kJ/mol
  broken: C-H in C=CN1CC(O)CC1=O 469, O-O in hydrogen peroxide, OO 210
  formed: C-O in C=C(O)N1CC(O)CC1=O 479, H-O in water, O 496